**Computed bond strengths (gas phase, 298.15 K, ±0.5 kcal/mol)**

CC(=N)CCl

bond	radicals formed	bond dissociation enthalpy (kcal/mol)
C-C	[CH3] + N=[C]CCl	92.3
C-C	C[C]=N + [CH2]Cl	86.1
C-Cl	[CH2]C(C)=N + [Cl]	75.3
C-H	[CH2]C(=N)CCl + [H]	93.8
N-H	CC(=[N])CCl + [H]	92.1
C-H	CC(=N)[CH]Cl + [H]	89.0

O=CC1CCCSC1

bond	radicals formed	bond dissociation enthalpy (kcal/mol)
C-C	[CH]=O + [CH]1CCCSC1	81.5
C-H	O=[C]C1CCCSC1 + [H]	89.0
C-H	O=C[C]1CCCSC1 + [H]	86.5
C-H	O=CC1[CH]CCSC1 + [H]	99.5
C-H	O=CC1C[CH]CSC1 + [H]	98.5
C-H	O=CC1CC[CH]SC1 + [H]	93.4
C-H	O=CC1[CH]SCCC1 + [H]	93.0

O=NC(Cl)C[N+](=O)[O-]

bond	radicals formed	bond dissociation enthalpy (kcal/mol)
C-N	[N]=O + O=[N+]([O-])C[CH]Cl	33.4
C-Cl	O=N[CH]C[N+](=O)[O-] + [Cl]	51.6
C-C	O=N[CH]Cl + [CH2][N+](=O)[O-]	57.4
C-H	O=N[C](Cl)C[N+](=O)[O-] + [H]	69.7
C-H	O=NC(Cl)[CH][N+](=O)[O-] + [H]	99.5
C-N	[CH2]C(Cl)N=O + O=[N+][O-]	55.5

CC(=O)OC=CC(=O)OCc1ccco1

bond	radicals formed	bond dissociation enthalpy (kcal/mol)
C-C	[CH3] + O=[C]OC=CC(=O)OCc1ccco1	95.2
C-O	C[C]=O + [O]C=CC(=O)OCc1ccco1	76.7
C-O	CC([O])=O + [CH]=CC(=O)OCc1ccco1	102.0
C-C	[CH]=COC(C)=O + O=[C]OCc1ccco1	108.1
C-O	CC(=O)OC=C[C]=O + [O]Cc1ccco1	99.8
C-O	CC(=O)OC=CC([O])=O + [CH2]c1ccco1	73.2
C-C	[CH2]OC(=O)C=COC(C)=O + [c]1ccco1	110.1
C-H	[CH2]C(=O)OC=CC(=O)OCc1ccco1 + [H]	98.2
C-H	CC(=O)O[C]=CC(=O)OCc1ccco1 + [H]	114.7
C-H	CC(=O)OC=[C]C(=O)OCc1ccco1 + [H]	115.3
C-H	CC(=O)OC=CC(=O)O[CH]c1ccco1 + [H]	85.7
C-H	CC(=O)OC=CC(=O)OCc1[c]cco1 + [H]	120.7
C-H	CC(=O)OC=CC(=O)OCc1c[c]co1 + [H]	119.9
C-H	CC(=O)OC=CC(=O)OCc1cc[c]o1 + [H]	119.6

FC(F)C1CNOC1

bond	radicals formed	bond dissociation enthalpy (kcal/mol)
C-F	[F] + F[CH]C1CNOC1	121.8
C-C	F[CH]F + [CH]1CNOC1	96.2
C-H	F[C](F)C1CNOC1 + [H]	102.2
C-H	FC(F)[C]1CNOC1 + [H]	100.9
C-H	FC(F)C1[CH]NOC1 + [H]	94.9
N-H	FC(F)C1C[N]OC1 + [H]	79.5
C-H	FC(F)C1[CH]ONC1 + [H]	95.1

C=Cc1ccc2ccoc2c1

bond	radicals formed	bond dissociation enthalpy (kcal/mol)
C-C	[CH]=C + [c]1ccc2ccoc2c1	116.2
C-H	[CH]=Cc1ccc2ccoc2c1 + [H]	111.1
C-H	C=[C]c1ccc2ccoc2c1 + [H]	102.8
C-H	C=Cc1[c]cc2ccoc2c1 + [H]	112.6
C-H	C=Cc1c[c]c2ccoc2c1 + [H]	113.3
C-H	C=Cc1ccc2[c]coc2c1 + [H]	120.2
C-H	C=Cc1ccc2c[c]oc2c1 + [H]	119.5
C-H	C=Cc1[c]c2occc2cc1 + [H]	114.8

CCc1cc(C(C)C)nc(C)c1Oc1cccc(C(N)=O)n1

bond	radicals formed	bond dissociation enthalpy (kcal/mol)
C-C	[CH3] + [CH2]c1cc(C(C)C)nc(C)c1Oc1cccc(C(N)=O)n1	79.2
C-C	[CH2]C + Cc1nc(C(C)C)c[c]c1Oc1cccc(C(N)=O)n1	105.3
C-C	CCc1c[c]nc(C)c1Oc1cccc(C(N)=O)n1 + C[CH]C	98.4
C-C	C[CH]c1cc(CC)c(Oc2cccc(C(N)=O)n2)c(C)n1 + [CH3]	77.2
C-C	CCc1cc(C(C)C)n[c]c1Oc1cccc(C(N)=O)n1 + [CH3]	101.4
C-O	CCc1[c]c(C)nc(C(C)C)c1 + NC(=O)c1cccc([O])n1	89.0
C-O	CCc1cc(C(C)C)nc(C)c1[O] + NC(=O)c1ccc[c]n1	79.9
C-C	CCc1cc(C(C)C)nc(C)c1Oc1ccc[c]n1 + N[C]=O	101.3
C-N	CCc1cc(C(C)C)nc(C)c1Oc1cccc([C]=O)n1 + [NH2]	105.5
C-H	[CH2]Cc1cc(C(C)C)nc(C)c1Oc1cccc(C(N)=O)n1 + [H]	101.6
C-H	C[CH]c1cc(C(C)C)nc(C)c1Oc1cccc(C(N)=O)n1 + [H]	88.5
C-H	CCc1[c]c(C(C)C)nc(C)c1Oc1cccc(C(N)=O)n1 + [H]	112.7
C-H	CCc1cc([C](C)C)nc(C)c1Oc1cccc(C(N)=O)n1 + [H]	86.9
C-H	[CH2]C(C)c1cc(CC)c(Oc2cccc(C(N)=O)n2)c(C)n1 + [H]	102.3
C-H	[CH2]c1nc(C(C)C)cc(CC)c1Oc1cccc(C(N)=O)n1 + [H]	91.5
C-H	CCc1cc(C(C)C)nc(C)c1Oc1[c]ccc(C(N)=O)n1 + [H]	115.2
C-H	CCc1cc(C(C)C)nc(C)c1Oc1c[c]cc(C(N)=O)n1 + [H]	112.7
C-H	CCc1cc(C(C)C)nc(C)c1Oc1cc[c]c(C(N)=O)n1 + [H]	116.8
N-H	CCc1cc(C(C)C)nc(C)c1Oc1cccc(C([NH])=O)n1 + [H]	116.3